**Bond lengths and angles, calculated (isolated molecules, atoms numbered as in the SMILES, hydrogens last)**

OC[C@H]1CC[C@@H](CCl)C1

bond,length (Å)
O1-C2,1.425
C2-C3,1.515
C3-C4,1.548
C4-C5,1.528
C5-C6,1.530
C6-C7,1.508
C7-Cl8,1.793
C6-C9,1.529
C9-C3,1.544

angle,value (degrees)
O1-C2-C3,108.2
C2-C3-C4,112.4
C2-C3-C9,112.2
C4-C3-C9,105.6
C3-C4-C5,105.2
C4-C5-C6,103.1
C5-C6-C7,112.4
C5-C6-C9,102.7
C7-C6-C9,114.4
C6-C7-Cl8,111.7
C6-C9-C3,105.6

OC[C@H]1CC[C@H](CF)C1

bond,length (Å)
O1-C2,1.425
C2-C3,1.514
C3-C4,1.542
C4-C5,1.525
C5-C6,1.528
C6-C7,1.507
C7-F8,1.393
C6-C9,1.533
C9-C3,1.548

angle,value (degrees)
O1-C2-C3,108.3
C2-C3-C4,112.7
C2-C3-C9,112.8
C4-C3-C9,105.6
C3-C4-C5,104.8
C4-C5-C6,102.6
C5-C6-C7,114.8
C5-C6-C9,103.5
C7-C6-C9,114.1
C6-C7-F8,110.4
C6-C9-C3,105.7

OC[C@H]1CC[C@@H](CF)C1

bond,length (Å)
O1-C2,1.419
C2-C3,1.514
C3-C4,1.535
C4-C5,1.546
C5-C6,1.541
C6-C7,1.505
C7-F8,1.390
C6-C9,1.527
C9-C3,1.527

angle,value (degrees)
O1-C2-C3,113.2
C2-C3-C4,112.8
C2-C3-C9,114.4
C4-C3-C9,103.0
C3-C4-C5,105.9
C4-C5-C6,105.8
C5-C6-C7,112.0
C5-C6-C9,104.1
C7-C6-C9,114.3
C6-C7-F8,110.3
C6-C9-C3,103.1